# Geometry (calculated, gas phase, Å, at the energy minimum)

## O/C(=C/S)CCF, C4H7FOS

14
C4H7FOS
F 2.504 -0.073 -0.561
H 1.706 -0.055 1.285
C 1.706 0.571 0.395
H -3.460 0.341 0.735
H 2.180 1.526 0.610
C 0.312 0.763 -0.158
H -1.965 -1.876 -0.114
O 0.154 -1.354 -1.337
H 0.383 1.321 -1.095
S -2.364 -0.001 1.426
C -0.407 -0.525 -0.412
C -1.553 -0.915 0.161
H 1.066 -1.084 -1.482
H -0.262 1.361 0.547

Rotational constants (GHz): 4.299, 1.120, 0.937

## O/C(=C\S)CCF, C4H7FOS

14
C4H7FOS
H -0.695 -0.405 -2.165
H -0.254 -2.014 -0.298
C -1.368 -0.526 -1.319
H -1.307 -1.061 0.754
H -2.169 -1.216 -1.580
H -0.126 0.472 2.153
H 2.156 0.514 -0.443
F -1.947 0.708 -1.059
O 1.451 -0.083 -0.739
S 2.090 1.497 1.745
C 0.644 0.547 1.403
C 0.533 -0.128 0.250
H 1.617 2.700 1.389
C -0.625 -1.007 -0.092

Rotational constants (GHz): 4.526, 1.035, 0.971

## O/C(=C\S)CCc1ccccc1, C10H12OS

24
C10H12OS
C -0.290 2.091 -0.455
H -0.782 2.351 -1.384
H -1.199 3.693 0.643
H 1.476 1.181 2.849
C 1.212 0.685 0.780
C 0.107 2.522 1.882
C -1.297 -2.058 0.213
H -2.194 -1.468 0.113
H 1.888 -0.159 0.815
C -0.298 -0.930 -1.786
C 0.978 1.439 1.925
H 0.811 -3.162 0.204
H 1.762 -0.333 -1.604
S -1.124 -3.128 1.604
C 0.581 1.001 -0.423
H -0.131 -1.485 -2.712
H -0.075 3.110 2.770
H -1.282 -0.466 -1.840
O 0.884 -2.573 -0.562
H -1.774 -4.195 1.117
C 0.787 0.151 -1.646
C -0.281 -1.894 -0.648
H 0.768 0.776 -2.540
C -0.526 2.848 0.687

Rotational constants (GHz): 1.223, 0.527, 0.437

## O/C(=C/S)Cc1ccc(F)cc1, C9H9FOS

21
C9H9FOS
H -1.551 0.558 -1.624
C -0.416 1.883 -0.455
C 0.151 -2.731 1.390
H -1.406 2.937 0.792
H -2.304 -0.614 0.488
O -1.546 2.148 0.262
C 0.653 2.692 -0.426
H -1.885 -2.545 2.008
C -0.545 0.596 -1.206
S 2.181 2.281 -1.192
C 0.941 -1.203 -0.258
C -1.330 -1.082 0.514
H 0.630 3.588 0.184
C 1.184 -2.278 0.591
H 1.737 -0.833 -0.890
C -1.106 -2.156 1.369
H 0.173 0.590 -2.022
C -0.312 -0.596 -0.306
H 2.228 3.295 -2.066
F 0.375 -3.770 2.214
H 2.149 -2.760 0.635

Rotational constants (GHz): 1.513, 0.432, 0.362

## O/C(=C\S)Cc1ccc(F)cc1, C9H9FOS

21
C9H9FOS
C 0.090 -0.206 2.122
H -0.324 -1.640 3.961
C 0.960 0.919 -1.098
H -0.949 2.194 0.268
H 1.311 1.849 -0.672
C -1.103 1.114 0.331
C 1.281 -0.934 -2.560
S 0.383 -0.507 3.836
C 1.748 0.255 -2.031
O -1.614 1.371 2.612
H -2.166 0.946 0.149
C -0.822 0.703 1.746
C 0.063 -1.477 -2.193
C -0.709 -0.796 -1.259
C -0.274 0.405 -0.701
H 0.703 -0.705 1.390
H -1.387 1.060 3.502
H -0.265 -2.406 -2.634
F 2.033 -1.582 -3.465
H 2.704 0.644 -2.348
H -1.664 -1.207 -0.958

Rotational constants (GHz): 1.658, 0.370, 0.339

## O/C(=C\[SiH3])CCl, C3H7ClOSi

13
C3H7ClOSi
C -0.234 0.261 -0.422
H -1.422 -0.629 -1.616
H 0.751 -2.587 0.965
C 0.577 0.136 0.634
Cl -0.261 0.996 -3.034
H -0.760 -1.459 2.445
H 1.606 -1.217 2.744
O -1.153 -0.704 -0.694
C -0.277 1.468 -1.301
H 0.580 2.107 -1.127
H -1.200 2.025 -1.155
H 1.262 0.954 0.818
Si 0.532 -1.352 1.741

Rotational constants (GHz): 7.067, 0.926, 0.875